**Geometry, computed (gas phase, Å, at the energy minimum)**

37
C11H14BrN9OS
N 2.3161 -2.3455 -2.4817
C 0.2093 -0.1648 -1.5726
C -3.5156 2.1486 1.4707
C -2.9311 3.7151 3.4598
H -1.1621 -1.5816 -0.8041
C 0.6795 -1.9978 0.2013
H 1.1273 0.0657 1.9693
H 1.4067 2.1366 0.5861
N -4.2101 3.4634 3.2255
N -1.8787 3.2473 2.7837
H -0.2040 2.3242 1.4717
N 2.9385 -3.6484 -4.1918
H 2.1992 1.2017 -0.6495
H -0.5209 0.1015 -2.3340
H -3.7860 1.5061 0.6512
S 1.2545 -3.9205 -4.1364
H 0.0117 -1.8880 1.0594
N -1.0668 1.9733 1.0922
H 1.2045 -0.1430 -2.0114
N 0.1736 0.8266 -0.5097
H -0.8579 -2.9052 -2.5278
C -0.1048 -1.5731 -1.0606
C -2.1719 2.4484 1.7707
Br 3.5179 0.6712 1.9420
O -2.0871 0.6880 -0.4976
H 2.5117 -1.9182 1.2798
H 0.8756 -3.0660 0.1107
N -4.4957 2.6560 2.1984
H 2.6550 -1.2530 -0.3330
C -1.0613 1.1287 -0.0068
C 1.8343 0.0868 1.1401
C 2.0046 -1.3003 0.5394
C 1.1360 -2.8395 -2.8088
H -2.7239 4.3722 4.2925
N 3.2871 -2.8323 -3.2864
C 1.4373 1.1498 0.1281
N -0.0025 -2.5339 -2.1606

Structure: O=C(Nc1cnncn1)N1C[C@H](Br)CC[C@H](Nc2nnns2)C1

24
C8H7N7OS
H 1.1122 1.5267 3.2197
C -2.1692 -0.3414 -3.4526
H 3.8982 -2.2565 2.5067
N 3.4403 -0.6941 3.7400
N -0.3479 -0.7536 -1.4961
C 1.5692 -0.1277 1.8763
H -2.8864 -0.1941 -4.2495
C 3.2479 -1.4032 2.6375
H 0.6410 -0.5662 0.0982
H -1.7487 1.8843 -0.2901
C 1.7274 0.6640 3.0305
N 0.6382 0.0899 0.8782
H -4.1470 1.3506 -1.4407
C -2.1655 0.5181 -2.3707
N 2.3446 -1.1809 1.6790
C -0.4616 -1.5179 -2.5850
C -1.1890 0.2727 -1.3806
H 0.2324 -2.3447 -2.6517
N -1.3211 -1.3715 -3.5804
S -3.2721 1.8962 -2.2972
N 2.6502 0.3674 3.9301
O -0.4058 1.9792 1.6568
N -1.1150 1.0975 -0.2886
C -0.2722 1.1050 0.8303

Structure: O=C(Nc1cnncn1)Nc1ncncc1S

31
C11H9N9OS
H 0.7389 0.4416 4.2055
C -1.9706 -1.0010 0.0068
H -5.1477 -0.9263 1.0709
C 0.8954 1.3251 2.2942
O -1.5409 -1.9517 -2.1177
C -3.3357 -1.2131 -0.0662
H 2.1833 3.9826 1.5862
N 0.1460 -0.7553 -1.1157
C 3.0130 0.0110 -2.9657
N -1.3791 -0.4903 1.0872
N 2.1011 0.0612 -1.9898
N 1.2745 2.5245 2.6993
H -3.7855 -1.6379 -0.9490
N -3.5126 -0.2838 2.1293
C -4.0712 -0.8185 1.0475
H 0.2251 -2.3312 -3.3948
C 1.0346 -1.6377 -3.2480
C 1.0883 -0.7822 -2.1270
C 0.2856 0.3341 3.2220
S -1.4868 0.5288 3.5470
H 0.4613 -0.6721 2.8528
H 2.1109 2.3555 -0.4285
N 1.1676 1.0650 0.9823
N 1.8043 3.0535 1.5748
N 3.0093 -0.7690 -4.0354
C -2.1795 -0.1617 2.0954
H 3.8550 0.6845 -2.8823
H 0.3966 -0.1895 -0.2926
N 1.9824 -1.6156 -4.1688
C 1.7408 2.1755 0.5654
C -1.1045 -1.3061 -1.1851

Structure: O=C(Nc1cnncn1)c1ccnc(SCc2nc[nH]n2)n1

40
C14H20N4OS
H 0.0018 -2.8261 3.0943
H -1.4886 -2.0300 -1.1876
C -0.8573 3.5657 -2.5258
C 0.0742 -1.8477 2.6147
C 0.4047 0.9146 1.9878
H 1.3224 0.1924 0.1716
H -1.2482 -0.3639 -1.6837
H -0.6958 1.1535 3.7876
H 1.1470 1.0124 -1.7384
O -1.2036 2.2029 -0.0363
H -1.5533 -0.5716 0.7405
N -1.1016 4.3320 -3.5940
H 1.5630 -3.4644 1.1271
C 0.3174 0.4252 0.5262
C 1.2661 -2.5925 0.5375
H -0.9388 -1.0295 4.3027
H 0.5279 1.9980 1.9754
H -1.4365 3.7725 -1.6424
H -1.6970 0.9663 2.3767
N 0.4464 1.7099 -1.5302
C -0.9725 -0.9161 3.2190
H 2.1585 -3.3495 -1.2876
H 1.0743 -1.4792 2.8517
N -0.4487 4.1571 -4.7246
C -0.5670 -0.8232 0.3411
H 2.0537 -1.8461 0.6666
H 0.4713 -3.8087 -1.0638
C 1.1925 -3.0008 -0.9261
C -0.0510 -2.0557 1.1006
S 0.7135 -1.6357 -2.0116
C -0.8010 0.5832 2.8642
C -0.7985 -1.1865 -1.1284
C -0.2371 1.5359 -0.3438
H -1.9646 -1.2574 2.9155
N 0.4755 3.2108 -4.8338
H 1.3115 0.5135 2.4396
C 0.7461 2.4314 -3.7955
H 1.5095 1.6789 -3.9557
H -0.8135 -2.8283 0.9409
C 0.0973 2.5568 -2.5721

Structure: O=C(Nc1cnnnc1)[C@H]1CCCC[C@@H]2CCSC[C@@H]21